Calculated deprotonation enthalpies (gas phase, 298.15 K, ±2 kJ/mol)

CC(=O)CC(=O)C=CCC(N)=O:

ion formed,atom,deprotonation enthalpy (kJ/mol)
CC(=O)[CH-]C(=O)C=CCC(N)=O,C,1379.1
CC(=O)CC(=O)C=C[CH-]C(N)=O,C,1398.2
[CH2-]C(=O)CC(=O)C=CCC(N)=O,C,1435.0
CC(=O)CC(=O)C=CCC([NH-])=O,N,1466.3

CC(=O)CC(=O)C=CCC=O:

ion formed,atom,deprotonation enthalpy (kJ/mol)
CC(=O)CC(=O)C=C[CH-]C=O,C,1366.2
CC(=O)[CH-]C(=O)C=CCC=O,C,1392.3
[CH2-]C(=O)CC(=O)C=CCC=O,C,1479.7

CC(=O)CC(=O)C=CCCN:

ion formed,atom,deprotonation enthalpy (kJ/mol)
CC(=O)[CH-]C(=O)C=CCCN,C,1430.7
[CH2-]C(=O)CC(=O)C=CCCN,C,1494.7

CC(=O)CC(=O)C=CCCO:

ion formed,atom,deprotonation enthalpy (kJ/mol)
CC(=O)[CH-]C(=O)C=CCCO,C,1388.8
[CH2-]C(=O)CC(=O)C=CCCO,C,1454.2
CC(=O)CC(=O)C=CCC[O-],O,1528.3

CC(=O)CC(=O)C=CCCc1ccccc1:

ion formed,atom,deprotonation enthalpy (kJ/mol)
CC(=O)[CH-]C(=O)C=CCCc1ccccc1,C,1423.6
[CH2-]C(=O)CC(=O)C=CCCc1ccccc1,C,1480.4

CC(=O)CC(=O)C=CCCl:

ion formed,atom,deprotonation enthalpy (kJ/mol)
CC(=O)[CH-]C(=O)C=CCCl,C,1397.4
[CH2-]C(=O)CC(=O)C=CCCl,C,1482.3

CC(=O)CC(=O)C=CCN:

ion formed,atom,deprotonation enthalpy (kJ/mol)
CC(=O)[CH-]C(=O)C=CCN,C,1418.9
[CH2-]C(=O)CC(=O)C=CCN,C,1492.3

CC(=O)CC(=O)C=CCS:

ion formed,atom,deprotonation enthalpy (kJ/mol)
CC(=O)[CH-]C(=O)C=CCS,C,1399.6
CC(=O)CC(=O)C=CC[S-],S,1417.2
[CH2-]C(=O)CC(=O)C=CCS,C,1489.6

CC(=O)CC=CC(=O)CC#N:

ion formed,atom,deprotonation enthalpy (kJ/mol)
CC(=O)[CH-]C=CC(=O)CC#N,C,1361.3
CC(=O)CC=CC(=O)[CH-]C#N,C,1377.1
[CH2-]C(=O)CC=CC(=O)CC#N,C,1468.5

CC(=O)CC=CC(=O)CC(=O)O:

ion formed,atom,deprotonation enthalpy (kJ/mol)
CC(=O)CC=CC(=O)[CH-]C(=O)O,C,1349.8
CC(=O)CC=CC(=O)CC(=O)[O-],O,1378.4
[CH2-]C(=O)CC=CC(=O)CC(=O)O,C,1466.1

CC(=O)CC=CC(=O)CC(C)(C)C:

ion formed,atom,deprotonation enthalpy (kJ/mol)
CC(=O)[CH-]C=CC(=O)CC(C)(C)C,C,1398.6
CC(=O)CC=CC(=O)[CH-]C(C)(C)C,C,1481.2
[CH2-]C(=O)CC=CC(=O)CC(C)(C)C,C,1489.0

CC(=O)CC=CC(=O)CC(F)(F)F:

ion formed,atom,deprotonation enthalpy (kJ/mol)
CC(=O)[CH-]C=CC(=O)CC(F)(F)F,C,1372.5
CC(=O)CC=CC(=O)[CH-]C(F)(F)F,C,1421.4
[CH2-]C(=O)CC=CC(=O)CC(F)(F)F,C,1474.5